Bond dissociation enthalpy by substituent (calculated, gas phase, 298.15 K, from a machine-learned potential, ±3 kJ/mol)

substituent	molecule	product	bond dissociation enthalpy (kJ/mol)
methoxycarbonyl	C=Cc1cccc(C(=O)OCC(=O)OC)c1	C=Cc1c[c]cc(C(=O)OCC(=O)OC)c1 + [H]	472.5
cyclopropyl	C=Cc1cccc(C(=O)OCC2CC2)c1	C=Cc1c[c]cc(C(=O)OCC2CC2)c1 + [H]	471.9
dimethylamino	C=Cc1cccc(C(=O)OCN(C)C)c1	C=Cc1c[c]cc(C(=O)OCN(C)C)c1 + [H]	472.3
H	C=Cc1cccc(C(=O)OC)c1	C=Cc1c[c]cc(C(=O)OC)c1 + [H]	472.3
fluoro	C=Cc1cccc(C(=O)OCF)c1	C=Cc1c[c]cc(C(=O)OCF)c1 + [H]	473.0
isopropyl	C=Cc1cccc(C(=O)OCC(C)C)c1	C=Cc1c[c]cc(C(=O)OCC(C)C)c1 + [H]	472.4
carboxy	C=Cc1cccc(C(=O)OCC(=O)O)c1	C=Cc1c[c]cc(C(=O)OCC(=O)O)c1 + [H]	472.5
vinyl	C=CCOC(=O)c1cccc(C=C)c1	C=CCOC(=O)c1c[c]cc(C=C)c1 + [H]	472.2
methoxy	C=Cc1cccc(C(=O)OCOC)c1	C=Cc1c[c]cc(C(=O)OCOC)c1 + [H]	473.0
ethyl	C=Cc1cccc(C(=O)OCCC)c1	C=Cc1c[c]cc(C(=O)OCCC)c1 + [H]	472.3
amino	C=Cc1cccc(C(=O)OCN)c1	C=Cc1c[c]cc(C(=O)OCN)c1 + [H]	472.1
mercapto	C=Cc1cccc(C(=O)OCS)c1	C=Cc1c[c]cc(C(=O)OCS)c1 + [H]	472.7
methylthio	C=Cc1cccc(C(=O)OCSC)c1	C=Cc1c[c]cc(C(=O)OCSC)c1 + [H]	472.7
trifluoromethyl	C=Cc1cccc(C(=O)OCC(F)(F)F)c1	C=Cc1c[c]cc(C(=O)OCC(F)(F)F)c1 + [H]	473.6
hydroxy	C=Cc1cccc(C(=O)OCO)c1	C=Cc1c[c]cc(C(=O)OCO)c1 + [H]	472.8
aminomethyl	C=Cc1cccc(C(=O)OCCN)c1	C=Cc1c[c]cc(C(=O)OCCN)c1 + [H]	472.5
phenyl	C=Cc1cccc(C(=O)OCc2ccccc2)c1	C=Cc1c[c]cc(C(=O)OCc2ccccc2)c1 + [H]	472.0
acetoxy	C=Cc1cccc(C(=O)OCOC(C)=O)c1	C=Cc1c[c]cc(C(=O)OCOC(C)=O)c1 + [H]	472.7
methylsulfonyl	C=Cc1cccc(C(=O)OCS(C)(=O)=O)c1	C=Cc1c[c]cc(C(=O)OCS(C)(=O)=O)c1 + [H]	473.9
ethynyl	C#CCOC(=O)c1cccc(C=C)c1	C#CCOC(=O)c1c[c]cc(C=C)c1 + [H]	472.9
chloro	C=Cc1cccc(C(=O)OCCl)c1	C=Cc1c[c]cc(C(=O)OCCl)c1 + [H]	473.6
hydroxymethyl	C=Cc1cccc(C(=O)OCCO)c1	C=Cc1c[c]cc(C(=O)OCCO)c1 + [H]	472.9
methyl	C=Cc1cccc(C(=O)OCC)c1	C=Cc1c[c]cc(C(=O)OCC)c1 + [H]	472.2
cyano	C=Cc1cccc(C(=O)OCC#N)c1	C=Cc1c[c]cc(C(=O)OCC#N)c1 + [H]	473.6
tert-butyl	C=Cc1cccc(C(=O)OCC(C)(C)C)c1	C=Cc1c[c]cc(C(=O)OCC(C)(C)C)c1 + [H]	472.5
nitro	C=Cc1cccc(C(=O)OC[N+](=O)[O-])c1	C=Cc1c[c]cc(C(=O)OC[N+](=O)[O-])c1 + [H]	473.9
formyl	C=Cc1cccc(C(=O)OCC=O)c1	C=Cc1c[c]cc(C(=O)OCC=O)c1 + [H]	472.6
bromo	C=Cc1cccc(C(=O)OCBr)c1	C=Cc1c[c]cc(C(=O)OCBr)c1 + [H]	473.3
acetyl	C=Cc1cccc(C(=O)OCC(C)=O)c1	C=Cc1c[c]cc(C(=O)OCC(C)=O)c1 + [H]	472.4
carbamoyl	C=Cc1cccc(C(=O)OCC(N)=O)c1	C=Cc1c[c]cc(C(=O)OCC(N)=O)c1 + [H]	473.2
acetamido	C=Cc1cccc(C(=O)OCNC(C)=O)c1	C=Cc1c[c]cc(C(=O)OCNC(C)=O)c1 + [H]	473.0